Computed conformers of O=C(S)C(=O)Cl (isolated molecules, atoms numbered as in the SMILES, hydrogens last, from a machine-learned potential, ±0.1 kcal/mol):

{"conformer": "1", "shape": "O1-C2-S3-H7 -180°; O1-C2-C4-O5 -180°", "energy_above_the_lowest_kcal_per_mol": 0.00}
{"conformer": "2", "shape": "O1-C2-S3-H7 0°; O1-C2-C4-O5 -180°", "energy_above_the_lowest_kcal_per_mol": 0.10}